## Electron affinities of radicals, computed (isolated molecules, 298.15 K, ±2 kJ/mol)

radical	anion	electron affinity (kJ/mol)
[NH]C(=O)c1ccc(Cc2ccccc2)cc1	[NH-]C(=O)c1ccc(Cc2ccccc2)cc1	297
[NH]CC1CC(=O)N(Cc2ccccc2)C1	[NH-]CC1CC(=O)N(Cc2ccccc2)C1	131
NCC1[CH]C(=O)N(Cc2ccccc2)C1	NCC1[CH-]C(=O)N(Cc2ccccc2)C1	171
COC[N]CC(=O)OC	COC[N-]CC(=O)OC	154
COCN[CH]C(=O)OC	COCN[CH-]C(=O)OC	109
[O]C(=O)CC(F)F	O=C([O-])CC(F)F	376
O=C(O)[CH]C(F)F	O=C(O)[CH-]C(F)F	257